Geometry and vibrations, calculated (gas phase, Å, at the energy minimum):

COC(Cl)(C[Si](C)(C)C)OC, C7H17ClO2Si:

Vibrational wavenumbers, cm⁻¹: 23, 69, 98, 113, 121, 150, 160, 167, 176, 182, 187, 192, 208, 218, 228, 254, 291, 341, 367, 378, 458, 585, 620, 678, 679, 690, 703, 710, 717, 786, 815, 836, 869, 876, 883, 1009, 1094, 1132, 1184, 1185, 1203, 1219, 1229, 1283, 1288, 1289, 1295, 1300, 1452, 1456, 1458, 1461, 1467, 1470, 1478, 1479, 1481, 1501, 1510, 1517, 1518, 3024, 3029, 3030, 3039, 3057, 3064, 3106, 3107, 3107, 3110, 3112, 3118, 3124, 3127, 3140, 3158, 3166
Zero-point energy: 613 kJ/mol
Entropy at 298.15 K (vibrations below 60 cm^-1 counted as 60): 527.4 J/(mol K)
Rotational constants (GHz): 1.166, 0.540, 0.508

28
C7H17ClO2Si
H -3.119 0.812 -0.411
O 1.718 -0.093 0.996
Si -0.978 -0.264 -1.026
C 0.257 0.306 3.168
C 0.778 0.909 0.940
H -1.572 1.002 -3.075
H 0.960 1.053 3.531
C -1.160 0.013 -2.866
H -3.315 -0.932 -0.580
C 0.133 1.142 -0.403
O -0.192 0.650 1.857
H -1.829 -0.725 -3.311
H 0.751 -2.047 -1.192
H 0.723 -0.676 3.171
H 3.296 0.934 0.136
H -0.634 0.301 3.787
H -0.198 -0.061 -3.375
C -0.224 -1.943 -0.714
H -2.560 -0.260 0.873
H -0.483 2.038 -0.315
H 2.450 -0.205 -0.947
C -2.649 -0.152 -0.208
H -0.876 -2.719 -1.120
Cl 1.648 2.519 1.433
C 2.793 -0.030 0.073
H 3.476 -0.822 0.362
H 0.904 1.375 -1.137
H -0.095 -2.126 0.352

COC(Cl)(Cc1ccc(C)cc1)OC, C11H15ClO2:

Vibrational wavenumbers, cm⁻¹: 23, 29, 54, 89, 111, 115, 149, 183, 192, 212, 231, 258, 311, 337, 363, 382, 391, 418, 461, 494, 513, 605, 651, 702, 733, 769, 823, 833, 856, 880, 902, 966, 989, 1007, 1042, 1052, 1065, 1094, 1132, 1153, 1185, 1186, 1205, 1207, 1225, 1227, 1246, 1282, 1298, 1329, 1342, 1364, 1418, 1444, 1474, 1479, 1483, 1497, 1500, 1502, 1509, 1518, 1518, 1556, 1622, 1666, 3039, 3050, 3056, 3079, 3105, 3127, 3128, 3132, 3140, 3161, 3162, 3168, 3171, 3180, 3208
Zero-point energy: 633 kJ/mol
Entropy at 298.15 K (vibrations below 60 cm^-1 counted as 60): 514.0 J/(mol K)
Rotational constants (GHz): 1.314, 0.325, 0.300

29
C11H15ClO2
H 0.381 -1.353 1.599
H -3.130 1.341 -1.581
Cl -3.960 -0.631 -0.069
O -2.011 1.155 0.151
C 0.157 -0.795 -0.459
H 2.790 -0.867 1.682
C -1.317 -1.104 -0.534
H -1.525 -2.119 -0.198
H -1.360 1.300 -1.817
H -2.154 1.362 2.562
H -2.368 -0.095 3.565
C -2.571 0.360 2.602
C 0.885 -0.986 0.717
C 2.200 -0.061 -1.539
H -2.126 2.726 -1.095
H -1.666 -1.028 -1.561
H 0.301 -0.209 -2.518
H 4.541 1.102 0.088
C 4.388 0.093 -0.296
C -2.168 1.645 -1.174
C 0.836 -0.338 -1.585
O -1.944 -0.491 1.643
C 2.924 -0.235 -0.363
C 2.244 -0.708 0.760
H 4.848 0.041 -1.281
C -2.171 -0.191 0.340
H 4.915 -0.594 0.364
H -3.645 0.395 2.426
H 2.705 0.287 -2.430